**Computed tautomers (gas phase, 298.15 K, ±0.5 kcal/mol)**

tautomer A	tautomer B	ΔH (A to B) (kcal/mol)	ΔG (A to B) (kcal/mol)
C=C(O)NCC(O)=CC(O)C=O	CC(=O)NCC(=O)CC(O)C=O	-34.4	-35.4
CC(=O)NCC(O)=CC(O)C=O	CC(=O)NCC(=O)CC(O)C=O	-6.7	-6.9
C=C(O)NCC(=O)CC(O)C=O	CC(=O)NCC(=O)CC(O)C=O	-24.2	-24.7
CC(=O)NCC(O)=CC(O)=CO	CC(=O)NCC(=O)CC(O)C=O	-6.5	-7.1
CC(=O)OC(O)C=C(O)CCO	CC(=O)OC(O)CC(=O)CCO	-10.9	-10.8
C=C(O)OC(O)C=C(O)CCO	CC(=O)OC(O)CC(=O)CCO	-38.9	-39.2
C=C(O)OC(O)CC(=O)CCO	CC(=O)OC(O)CC(=O)CCO	-25.6	-27.3
C=C(O)OC(O)CC(O)=CCO	CC(=O)OC(O)CC(=O)CCO	-38.1	-39.0
CC(C)CC(O)=CC(O)CF	CC(C)CC(=O)CC(O)CF	-10.2	-10.9
CC(C)C=C(O)CC(O)CF	CC(C)CC(=O)CC(O)CF	-9.9	-10.2